Heats of reaction (calculated, gas phase, 298.15 K, ±0.03 eV):

reaction: type; ΔH (eV)
c1cc2cscc2cn1 + ClCl → Clc1scc2ccncc12 + Cl: chlorination of the aromatic ring; -1.077
c1cc2ncoc2cn1 + O[N+](=O)[O-] → O=[N+]([O-])c1nccc2ncoc12 + O: nitration of the aromatic ring with nitric acid; -1.067
c1cc2nonc2nn1 + O[N+](=O)[O-] → O=[N+]([O-])c1cc2nonc2nn1 + O: nitration of the aromatic ring with nitric acid; -0.948
c1cc2nsnc2nn1 + O[N+](=O)[O-] → O=[N+]([O-])c1cc2nsnc2nn1 + O: nitration of the aromatic ring with nitric acid; -1.021